Calculated positions (Å), relaxed positions (Å), forces (eV/Å, ±0.009) and work on the way back, half of force times distance (eV), distorted molecules. Atoms in the order of the SMILES, hydrogens last

OCCCC(=S)OCF:

{"atoms": ["O", "C", "C", "C", "C", "S", "O", "C", "F", "H", "H", "H", "H", "H", "H", "H", "H", "H"],
 "positions": [[-1.327, -0.216, -1.875], [0.078, 0.201, -1.8], [0.916, -0.903, -1.239], [0.531, -1.364, 0.149], [0.438, -0.215, 1.128], [1.695, 0.307, 2.069], [-0.752, 0.309, 1.088], [-0.953, 1.471, 1.88], [-2.263, 1.885, 1.625], [-1.668, -0.096, -0.961], [0.359, 0.343, -2.872], [0.183, 1.091, -1.271], [2.0, -0.514, -1.202], [1.001, -1.808, -1.915], [1.297, -2.092, 0.562], [-0.419, -1.849, 0.14], [-0.892, 1.215, 2.926], [-0.272, 2.294, 1.597]],
 "relaxed_positions": [[-1.301, -0.215, -1.857], [0.064, 0.165, -1.828], [0.963, -0.911, -1.238], [0.543, -1.376, 0.163], [0.47, -0.232, 1.128], [1.701, 0.307, 2.047], [-0.75, 0.327, 1.093], [-0.964, 1.477, 1.891], [-2.234, 1.853, 1.621], [-1.663, -0.068, -0.981], [0.354, 0.347, -2.86], [0.189, 1.106, -1.285], [1.986, -0.534, -1.2], [0.952, -1.783, -1.892], [1.266, -2.095, 0.538], [-0.437, -1.853, 0.11], [-0.867, 1.222, 2.944], [-0.273, 2.265, 1.601]],
 "forces": [[0.648, 0.733, 1.292], [-1.449, -2.32, -2.644], [2.792, -0.522, -0.554], [1.399, -0.58, 1.275], [2.122, -0.869, 0.108], [-0.666, -0.149, -0.446], [-1.399, 1.297, 0.182], [-1.195, 0.887, -0.278], [1.264, -0.577, 0.028], [0.163, -0.157, -1.014], [-0.116, 0.184, 0.931], [0.127, 1.608, 0.903], [-1.425, -0.448, 0.068], [-0.527, 1.084, 0.633], [-0.905, 0.893, -0.627], [-0.725, -0.406, -0.113], [0.157, -0.045, 0.204], [-0.264, -0.613, 0.049]],
 "work": [[0.02], [0.089], [0.067], [0.021], [0.041], [0.003], [0.011], [0.008], [0.028], [0.008], [0.006], [0.006], [0.015], [0.034], [0.02], [0.009], [0.004], [0.009]]}

Sum of the work: 0.399 eV. Energy above the relaxed shape: 0.400 eV

COc1ccc(CBr)cc1:

{"atoms": ["C", "O", "C", "C", "C", "C", "C", "Br", "C", "C", "H", "H", "H", "H", "H", "H", "H", "H", "H"],
 "positions": [[1.795, 2.173, 1.843], [0.422, 1.987, 1.551], [0.105, 0.969, 0.711], [-1.258, 0.792, 0.46], [-1.806, -0.238, -0.403], [-0.758, -1.076, -0.995], [-1.217, -2.167, -1.892], [-1.531, -3.838, -0.9], [0.594, -0.887, -0.739], [1.036, 0.128, 0.106], [2.36, 2.413, 0.94], [1.843, 3.009, 2.532], [2.221, 1.286, 2.314], [-1.962, 1.457, 0.936], [-2.737, -0.358, -0.563], [-0.48, -2.427, -2.643], [-2.169, -1.946, -2.364], [1.32, -1.541, -1.202], [2.094, 0.248, 0.28]],
 "relaxed_positions": [[1.795, 2.173, 1.843], [0.422, 1.987, 1.551], [0.105, 0.969, 0.711], [-1.258, 0.792, 0.46], [-1.679, -0.221, -0.381], [-0.758, -1.076, -0.995], [-1.217, -2.167, -1.892], [-1.531, -3.838, -0.9], [0.594, -0.887, -0.739], [1.036, 0.128, 0.106], [2.36, 2.413, 0.94], [1.843, 3.009, 2.532], [2.221, 1.286, 2.314], [-1.962, 1.457, 0.936], [-2.737, -0.358, -0.563], [-0.48, -2.427, -2.643], [-2.169, -1.946, -2.364], [1.32, -1.541, -1.202], [2.094, 0.248, 0.28]],
 "forces": [[-0.022, 0.001, -0.041], [-0.039, 0.026, 0.027], [-0.151, -0.326, -0.284], [-1.941, -1.291, -1.152], [11.0, 1.584, 2.049], [-2.302, 0.607, 0.33], [0.168, -0.129, -0.135], [-0.005, -0.02, 0.005], [-0.411, 0.236, 0.141], [-0.007, 0.039, 0.041], [-0.002, -0.007, 0.015], [-0.01, -0.008, -0.003], [0.001, 0.0, 0.003], [0.101, 0.18, 0.149], [-6.366, -0.809, -1.094], [-0.003, -0.047, -0.039], [0.033, -0.013, 0.004], [-0.062, -0.024, -0.02], [0.018, 0.001, 0.004]],
 "work": [[0.0], [0.0], [0.0], [0.0], [0.735], [0.0], [0.0], [0.0], [0.0], [0.0], [0.0], [0.0], [0.0], [0.0], [0.0], [0.0], [0.0], [0.0], [0.0]]}

Sum of the work: 0.735 eV. Energy above the relaxed shape: 0.689 eV

CC(=O)N[C@H]1C(=O)NC(=O)[C@@H]1C(C)(C)C:

{"atoms": ["C", "C", "O", "N", "C", "C", "O", "N", "C", "O", "C", "C", "C", "C", "C", "H", "H", "H", "H", "H", "H", "H", "H", "H", "H", "H", "H", "H", "H", "H", "H"],
 "positions": [[1.751, -3.678, -0.173], [1.178, -2.418, 0.415], [1.659, -1.86, 1.386], [0.077, -1.909, -0.208], [-0.625, -0.802, 0.391], [-0.967, -1.074, 1.859], [-1.418, -2.091, 2.316], [-0.721, 0.093, 2.543], [-0.073, 1.07, 1.805], [0.257, 2.138, 2.255], [0.128, 0.538, 0.391], [-0.277, 1.53, -0.721], [-0.219, 0.814, -2.071], [0.717, 2.693, -0.751], [-1.686, 2.072, -0.488], [2.818, -3.537, -0.325], [1.284, -3.959, -1.114], [1.618, -4.483, 0.548], [-0.537, -2.635, -1.1], [-1.579, -0.702, -0.126], [-0.869, 0.183, 3.535], [1.196, 0.328, 0.303], [0.764, 0.374, -2.238], [-0.414, 1.527, -2.873], [-0.964, 0.021, -2.149], [0.446, 3.387, -1.549], [1.725, 2.329, -0.948], [0.725, 3.229, 0.195], [-1.738, 2.647, 0.437], [-2.43, 1.274, -0.439], [-1.97, 2.731, -1.309]],
 "relaxed_positions": [[1.751, -3.678, -0.173], [1.178, -2.418, 0.415], [1.659, -1.86, 1.386], [0.077, -1.909, -0.208], [-0.625, -0.802, 0.391], [-0.967, -1.074, 1.859], [-1.418, -2.091, 2.316], [-0.721, 0.093, 2.543], [-0.073, 1.07, 1.805], [0.257, 2.138, 2.255], [0.128, 0.538, 0.391], [-0.277, 1.53, -0.721], [-0.219, 0.814, -2.071], [0.717, 2.693, -0.751], [-1.686, 2.072, -0.488], [2.818, -3.537, -0.325], [1.284, -3.959, -1.114], [1.618, -4.483, 0.548], [-0.396, -2.467, -0.894], [-1.579, -0.702, -0.126], [-0.869, 0.183, 3.535], [1.196, 0.328, 0.303], [0.764, 0.374, -2.238], [-0.414, 1.527, -2.873], [-0.964, 0.021, -2.149], [0.446, 3.387, -1.549], [1.725, 2.329, -0.948], [0.725, 3.229, 0.195], [-1.738, 2.647, 0.437], [-2.43, 1.274, -0.439], [-1.97, 2.731, -1.309]],
 "forces": [[0.055, -0.03, 0.013], [-0.126, -0.369, -0.26], [-0.07, 0.112, -0.002], [-2.397, -2.789, -3.693], [-0.208, -0.073, -0.051], [-0.018, -0.034, -0.019], [-0.002, 0.004, 0.018], [0.001, -0.008, 0.011], [-0.011, 0.006, 0.019], [0.005, -0.002, -0.01], [0.058, 0.016, -0.052], [0.008, 0.005, -0.014], [-0.023, -0.004, 0.025], [-0.053, 0.019, -0.005], [0.016, -0.011, 0.018], [0.011, -0.007, 0.008], [0.013, 0.009, 0.017], [-0.001, 0.017, -0.007], [2.674, 3.122, 3.979], [0.02, 0.022, 0.02], [0.002, 0.004, 0.0], [-0.012, 0.006, 0.0], [0.015, -0.01, -0.005], [-0.002, 0.012, -0.005], [0.008, 0.002, 0.002], [0.006, -0.013, 0.016], [0.03, -0.01, -0.005], [0.006, -0.001, -0.004], [-0.001, -0.002, -0.005], [-0.002, 0.005, -0.005], [-0.005, 0.001, -0.004]],
 "work": [[0.0], [0.0], [0.0], [0.0], [0.0], [0.0], [0.0], [0.0], [0.0], [0.0], [0.0], [0.0], [0.0], [0.0], [0.0], [0.0], [0.0], [0.0], [0.861], [0.0], [0.0], [0.0], [0.0], [0.0], [0.0], [0.0], [0.0], [0.0], [0.0], [0.0], [0.0]]}

Sum of the work: 0.861 eV. Energy above the relaxed shape: 1.172 eV

O=C(O)C/C=C(/O)C[N+](=O)[O-]:

{"atoms": ["O", "C", "O", "C", "C", "C", "O", "C", "N", "O", "O", "H", "H", "H", "H", "H", "H", "H"],
 "positions": [[-2.042, 0.213, -0.959], [-2.063, 0.81, 0.085], [-3.194, 1.296, 0.626], [-0.867, 1.06, 0.976], [0.419, 1.251, 0.233], [1.095, 0.296, -0.411], [2.216, 0.61, -1.11], [0.629, -1.126, -0.504], [1.689, -2.069, -0.013], [2.774, -2.029, -0.587], [1.415, -2.812, 0.907], [-3.914, 1.047, 0.031], [-0.821, 0.2, 1.651], [-1.119, 2.093, 1.729], [0.818, 2.254, 0.167], [2.728, -0.2, -1.243], [-0.253, -1.322, 0.089], [0.452, -1.398, -1.543]],
 "relaxed_positions": [[-2.042, 0.213, -0.959], [-2.063, 0.81, 0.085], [-3.194, 1.296, 0.626], [-0.867, 1.06, 0.976], [0.419, 1.251, 0.233], [1.095, 0.296, -0.411], [2.216, 0.61, -1.11], [0.629, -1.126, -0.504], [1.689, -2.069, -0.013], [2.774, -2.029, -0.587], [1.415, -2.812, 0.907], [-3.914, 1.047, 0.031], [-0.821, 0.2, 1.651], [-1.076, 1.921, 1.604], [0.818, 2.254, 0.167], [2.728, -0.2, -1.243], [-0.253, -1.322, 0.089], [0.452, -1.398, -1.543]],
 "forces": [[0.058, 0.004, 0.055], [-0.094, 0.224, 0.104], [-0.049, -0.036, -0.039], [-0.618, 2.735, 1.978], [-0.029, 0.191, 0.096], [-0.017, -0.085, 0.018], [0.001, 0.025, -0.013], [-0.012, 0.004, 0.011], [-0.031, 0.001, 0.016], [0.028, 0.002, -0.024], [0.005, -0.001, 0.008], [0.017, 0.0, 0.005], [-0.03, 0.157, 0.107], [0.763, -3.214, -2.31], [0.004, -0.013, -0.015], [-0.007, 0.003, 0.005], [0.012, 0.001, -0.014], [-0.002, 0.001, 0.01]],
 "work": [[0.0], [0.0], [0.0], [0.0], [0.0], [0.0], [0.0], [0.0], [0.0], [0.0], [0.0], [0.0], [0.0], [0.437], [0.0], [0.0], [0.0], [0.0]]}

Sum of the work: 0.437 eV. Energy above the relaxed shape: 0.534 eV

CN(C)[C@H]1CC[C@@H](Cl)C1:

{"atoms": ["C", "N", "C", "C", "C", "C", "C", "Cl", "C", "H", "H", "H", "H", "H", "H", "H", "H", "H", "H", "H", "H", "H", "H"],
 "positions": [[-1.604, -1.843, -0.054], [-0.775, -0.886, -0.769], [-1.571, -0.249, -1.805], [-0.233, 0.098, 0.158], [0.735, -0.539, 1.186], [1.915, 0.39, 1.182], [1.468, 1.683, 0.612], [2.804, 2.731, 0.061], [0.599, 1.184, -0.526], [-2.46, -1.358, 0.441], [-1.02, -2.362, 0.702], [-1.987, -2.583, -0.755], [-2.4, 0.345, -1.389], [-0.95, 0.403, -2.414], [-1.993, -1.015, -2.452], [-1.062, 0.588, 0.7], [0.252, -0.673, 2.152], [1.042, -1.52, 0.828], [2.291, 0.575, 2.302], [2.789, 0.013, 0.71], [0.884, 2.293, 1.299], [1.232, 0.731, -1.292], [0.006, 1.977, -0.978]],
 "relaxed_positions": [[-1.604, -1.843, -0.054], [-0.775, -0.886, -0.769], [-1.571, -0.249, -1.805], [-0.233, 0.098, 0.158], [0.735, -0.539, 1.186], [1.95, 0.407, 1.284], [1.468, 1.683, 0.612], [2.804, 2.731, 0.061], [0.599, 1.184, -0.526], [-2.46, -1.358, 0.441], [-1.02, -2.362, 0.702], [-1.987, -2.583, -0.755], [-2.4, 0.345, -1.389], [-0.95, 0.403, -2.414], [-1.993, -1.015, -2.452], [-1.062, 0.588, 0.7], [0.252, -0.673, 2.152], [1.042, -1.52, 0.828], [2.291, 0.575, 2.302], [2.789, 0.013, 0.71], [0.884, 2.293, 1.299], [1.232, 0.731, -1.292], [0.006, 1.977, -0.978]],
 "forces": [[-0.017, -0.016, -0.021], [-0.025, 0.024, -0.032], [0.005, 0.014, -0.016], [-0.256, -0.12, -0.104], [-0.555, -0.403, -0.731], [1.617, 0.724, 5.047], [-0.392, 0.354, -0.99], [-0.006, -0.053, 0.04], [-0.315, 0.305, -0.264], [0.002, -0.003, -0.006], [0.009, -0.002, 0.01], [0.004, 0.015, 0.015], [-0.002, -0.002, 0.009], [-0.006, -0.005, 0.005], [-0.005, -0.014, -0.008], [-0.01, 0.01, -0.009], [0.159, 0.148, 0.035], [-0.101, -0.071, -0.001], [-0.648, -0.404, -2.201], [0.513, -0.351, -0.849], [0.057, -0.125, 0.09], [0.003, 0.015, 0.013], [-0.03, -0.043, -0.037]],
 "work": [[0.0], [0.0], [0.0], [0.0], [0.0], [0.292], [0.0], [0.0], [0.0], [0.0], [0.0], [0.0], [0.0], [0.0], [0.0], [0.0], [0.0], [0.0], [0.0], [0.0], [0.0], [0.0], [0.0]]}

Sum of the work: 0.292 eV. Energy above the relaxed shape: 0.310 eV